Computed proton affinities (isolated molecules, 298.15 K, machine-learned potential, ±0.5 kcal/mol)

**O=C(O)C1CC(S)CCC1=O**

ion formed: atom; proton affinity (kcal/mol)
O=C(O)C1CC(S)CCC1=[OH+]: O; 205.6
O=C(O)C1CC([SH2+])CCC1=O: S; 188.3

**O=C(O)C1CCC(=O)C(CO)C1**

O=C(O)C1CCC(=[OH+])C(CO)C1: O; 206.6
O=C1CCC(C(O)=[OH+])CC1CO: O; 204.8

**O=C(O)C1CCC(=O)C(c2ccccc2)C1**

O=C(O)C1CCC(=[OH+])C(c2ccccc2)C1: O; 206.4
O=C1CCC(C(O)=[OH+])CC1c1ccccc1: O; 195.2

**O=C1CCC(Br)CC1**

[OH+]=C1CCC(Br)CC1: O; 197.6

**O=C1CCC(Br)CC1CO**

OCC1CC(Br)CCC1=[OH+]: O; 202.8

**O=C1CCC(Br)CC1Cc1ccccc1**

[OH+]=C1CCC(Br)CC1Cc1ccccc1: O; 204.4

**O=C1CCC(Br)CC1Cl**

[OH+]=C1CCC(Br)CC1Cl: O; 197.0

**O=C1CCC(Br)CC1O**

OC1CC(Br)CCC1=[OH+]: O; 200.1
O=C1CCC(Br)CC1[OH2+]: O; 189.5